Conformers (computed, gas phase, atoms numbered as in the SMILES, hydrogens last, from a machine-learned potential, ±0.1 kcal/mol)

CCNCS(C)(=O)=O:

conformer	shape	ΔE (kcal/mol)
1	C1-C2-N3-C4 -178°; C2-N3-C4-S5 -180°; N3-C4-S5-C6 64°	0.00
2	C1-C2-N3-C4 -72°; C2-N3-C4-S5 -176°; N3-C4-S5-C6 -65°	0.70
3	C1-C2-N3-C4 -175°; C2-N3-C4-S5 -68°; N3-C4-S5-C6 -160°	0.70
4	C1-C2-N3-C4 62°; C2-N3-C4-S5 174°; N3-C4-S5-C6 -63°	0.75
5	C1-C2-N3-C4 -173°; C2-N3-C4-S5 -68°; N3-C4-S5-C6 90°	0.79

CCOCC(=O)O:

conformer	shape	ΔE (kcal/mol)
1	C1-C2-O3-C4 -180°; C2-O3-C4-C5 180°; O3-C4-C5-O6 -180°; C4-C5-O7-H15 0°; hydrogen bond O7-H···O3 1.91 Å	0.00
2	C1-C2-O3-C4 178°; C2-O3-C4-C5 75°; O3-C4-C5-O6 -1°; C4-C5-O7-H15 -179°	0.17
3	C1-C2-O3-C4 175°; C2-O3-C4-C5 -86°; O3-C4-C5-O6 165°; C4-C5-O7-H15 1°; hydrogen bond O7-H···O3 1.99 Å	0.65
4	C1-C2-O3-C4 -180°; C2-O3-C4-C5 74°; O3-C4-C5-O6 -166°; C4-C5-O7-H15 178°	1.08
5	C1-C2-O3-C4 -82°; C2-O3-C4-C5 -77°; O3-C4-C5-O6 4°; C4-C5-O7-H15 -180°	1.51